**Computed bond lengths and angles (gas phase, atoms numbered as in the SMILES, hydrogens last)**

CS(=O)(=O)c1ccc2cccc(O)c2c1:

bond: length (Å)
- C1-S2: 1.768
- S2=O3: 1.433
- S2=O4: 1.434
- S2-C5: 1.764
- C5:C6: 1.413
- C6:C7: 1.369
- C7:C8: 1.418
- C8:C9: 1.416
- C9:C10: 1.370
- C10:C11: 1.411
- C11:C12: 1.372
- C12-O13: 1.360
- C12:C14: 1.421
- C14:C15: 1.414
- C15:C5: 1.371
- C14:C8: 1.419

angle: value (degrees)
- C1-S2-O3: 107.7
- C1-S2-O4: 107.6
- C1-S2-C5: 103.0
- O3-S2-O4: 120.8
- O3-S2-C5: 108.4
- O4-S2-C5: 108.0
- S2-C5-C6: 119.1
- S2-C5-C15: 119.1
- C6-C5-C15: 121.8
- C5-C6-C7: 119.2
- C6-C7-C8: 121.1
- C7-C8-C9: 121.6
- C7-C8-C14: 118.8
- C9-C8-C14: 119.6

C#CCCC=C:

bond: length (Å)
- C1#C2: 1.205
- C2-C3: 1.462
- C3-C4: 1.536
- C4-C5: 1.496
- C5=C6: 1.332

angle: value (degrees)
- C1-C2-C3: 178.4
- C2-C3-C4: 112.4
- C3-C4-C5: 112.5
- C4-C5-C6: 124.1

CS[C@H]1CCC[C@@H](Cl)N1:

bond: length (Å)
- C1-S2: 1.803
- S2-C3: 1.805
- C3-C4: 1.520
- C4-C5: 1.525
- C5-C6: 1.526
- C6-C7: 1.513
- C7-Cl8: 1.789
- C7-N9: 1.447
- N9-C3: 1.463

angle: value (degrees)
- C1-S2-C3: 101.0
- S2-C3-C4: 114.3
- S2-C3-N9: 109.8
- C4-C3-N9: 109.4
- C3-C4-C5: 110.0
- C4-C5-C6: 110.6
- C5-C6-C7: 109.5
- C6-C7-Cl8: 110.6
- C6-C7-N9: 110.4
- Cl8-C7-N9: 108.0
- C7-N9-C3: 112.0

CCO[C@H]1CC[C@H]2CCCCC[C@@H]21:

bond: length (Å)
- C1-C2: 1.509
- C2-O3: 1.411
- O3-C4: 1.421
- C4-C5: 1.524
- C5-C6: 1.524
- C6-C7: 1.528
- C7-C8: 1.522
- C8-C9: 1.526
- C9-C10: 1.530
- C10-C11: 1.532
- C11-C12: 1.533
- C12-C13: 1.525
- C13-C4: 1.550
- C13-C7: 1.542

angle: value (degrees)
- C1-C2-O3: 108.3
- C2-O3-C4: 112.7
- O3-C4-C5: 107.3
- O3-C4-C13: 112.3
- C5-C4-C13: 105.2
- C4-C5-C6: 103.6
- C5-C6-C7: 102.8
- C6-C7-C8: 113.7
- C6-C7-C13: 103.8
- C8-C7-C13: 112.8
- C7-C8-C9: 115.2
- C8-C9-C10: 116.2
- C9-C10-C11: 113.5
- C10-C11-C12: 115.6

CCO[C@H]1CC[C@@H]2CCCCC[C@H]21:

bond: length (Å)
- C1-C2: 1.510
- C2-O3: 1.412
- O3-C4: 1.419
- C4-C5: 1.524
- C5-C6: 1.535
- C6-C7: 1.551
- C7-C8: 1.526
- C8-C9: 1.525
- C9-C10: 1.529
- C10-C11: 1.531
- C11-C12: 1.531
- C12-C13: 1.524
- C13-C4: 1.527
- C13-C7: 1.543

angle: value (degrees)
- C1-C2-O3: 108.0
- C2-O3-C4: 113.6
- O3-C4-C5: 111.4
- O3-C4-C13: 108.1
- C5-C4-C13: 102.3
- C4-C5-C6: 103.3
- C5-C6-C7: 106.1
- C6-C7-C8: 111.9
- C6-C7-C13: 104.9
- C8-C7-C13: 112.3
- C7-C8-C9: 115.8
- C8-C9-C10: 116.2
- C9-C10-C11: 113.3
- C10-C11-C12: 115.6